## Conformers (computed, isolated molecules, atoms numbered as in the SMILES, hydrogens last, machine-learned potential, ±0.004 eV)

### CN(C)c1cnncc1S(=O)(=O)Nc1ccnnc1

conformer: shape | energy above the lowest (eV)
- 1: C1-N2-C4-C5 23°; C8-C9-S10-O11 122°; C9-S10-N13-C14 53°; S10-N13-C14-C15 45° | 0.000
- 2: C1-N2-C4-C5 105°; C8-C9-S10-O11 11°; C9-S10-N13-C14 -55°; S10-N13-C14-C15 -48° | 0.001
- 3: C1-N2-C4-C5 25°; C8-C9-S10-O11 -11°; C9-S10-N13-C14 57°; S10-N13-C14-C15 -133° | 0.077

### CN(C)c1cnsc1/N=C/N(B(O)O)C(=O)c1ncncn1

- 1: C1-N2-C4-C5 125°; S7-C8-N9-C10 5°; N9-C10-N11-B12 155°; C10-N11-B12-O13 5°; N11-B12-O13-H31 -180°; hydrogen bond O14-H···O16 1.85 Å | 0.000
- 2: C1-N2-C4-C5 -3°; S7-C8-N9-C10 -31°; N9-C10-N11-B12 153°; C10-N11-B12-O13 6°; N11-B12-O13-H31 -180°; hydrogen bond O14-H···O16 1.85 Å | 0.014
- 3: C1-N2-C4-C5 -10°; S7-C8-N9-C10 -21°; N9-C10-N11-B12 -1°; C10-N11-B12-O13 180°; N11-B12-O13-H31 0°; hydrogen bond O13-H···O16 1.82 Å; hydrogen bond O14-H···N9 1.82 Å | 0.093
- 4: C1-N2-C4-C5 -22°; S7-C8-N9-C10 -28°; N9-C10-N11-B12 2°; C10-N11-B12-O13 -8°; N11-B12-O13-H31 3°; hydrogen bond O13-H···N9 1.80 Å | 0.102
- 5: C1-N2-C4-C5 -135°; S7-C8-N9-C10 -30°; N9-C10-N11-B12 164°; C10-N11-B12-O13 169°; N11-B12-O13-H31 179° | 0.431

### CN(C)c1coc(S[C@@H]2CC[C@@H]([Si](C)(C)CS(N)(=O)=O)C2)c1

- 1: C1-N2-C4-C5 137°; O6-C7-S8-C9 65°; C7-S8-C9-C10 167°; C11-C12-Si13-C14 -47°; C12-Si13-C16-S17 -53° | 0.000
- 2: C1-N2-C4-C5 138°; O6-C7-S8-C9 67°; C7-S8-C9-C10 168°; C11-C12-Si13-C14 60°; C12-Si13-C16-S17 -162° | 0.041
- 3: C1-N2-C4-C5 -7°; O6-C7-S8-C9 -66°; C7-S8-C9-C10 -57°; C11-C12-Si13-C14 56°; C12-Si13-C16-S17 59° | 0.045
- 4: C1-N2-C4-C5 -6°; O6-C7-S8-C9 73°; C7-S8-C9-C10 173°; C11-C12-Si13-C14 -53°; C12-Si13-C16-S17 105° | 0.060
- 5: C1-N2-C4-C5 138°; O6-C7-S8-C9 67°; C7-S8-C9-C10 -179°; C11-C12-Si13-C14 -173°; C12-Si13-C16-S17 174° | 0.081

### CN(C)c1conc1/C=N\O

- 1: C1-N2-C4-C5 116°; N7-C8-C9-N10 -6°; C9-N10-O11-H20 3°; hydrogen bond O11-H···N7 1.81 Å | 0.000
- 2: C1-N2-C4-C5 15°; N7-C8-C9-N10 -152°; C9-N10-O11-H20 -13° | 0.035
- 3: C1-N2-C4-C5 1°; N7-C8-C9-N10 140°; C9-N10-O11-H20 -178° | 0.052
- 4: C1-N2-C4-C5 11°; N7-C8-C9-N10 26°; C9-N10-O11-H20 178° | 0.096

### CN(C)c1csc2c(/C=N/[C@@]3(C(C)(C)C)CCNCN3)cnnc12

- 1: C1-N2-C4-C5 0°; C7-C8-C9-N10 -1°; C9-N10-C11-C12 105°; N10-C11-C12-C13 57°; N10 on C11 axial; C12 on C11 equatorial | 0.000
- 2: C1-N2-C4-C5 0°; C7-C8-C9-N10 1°; C9-N10-C11-C12 -103°; N10-C11-C12-C13 -63°; N10 on C11 axial; C12 on C11 equatorial | 0.016
- 3: C1-N2-C4-C5 132°; C7-C8-C9-N10 -3°; C9-N10-C11-C12 117°; N10-C11-C12-C13 -63° | 0.141
- 4: C1-N2-C4-C5 0°; C7-C8-C9-N10 -180°; C9-N10-C11-C12 -104°; N10-C11-C12-C13 -61°; N10 on C11 axial; C12 on C11 equatorial | 0.161
- 5: C1-N2-C4-C5 -133°; C7-C8-C9-N10 -171°; C9-N10-C11-C12 -99°; N10-C11-C12-C13 -59°; N10 on C11 axial; C12 on C11 equatorial | 0.165

### CN(C)c1n[nH]c(C(=O)O)n1

- 1: C1-N2-C4-N5 156°; N6-C7-C8-O9 0°; C7-C8-O10-H19 0°; hydrogen bond O10-H···N11 2.19 Å | 0.000
- 2: C1-N2-C4-N5 16°; N6-C7-C8-O9 0°; C7-C8-O10-H19 180° | 0.072
- 3: C1-N2-C4-N5 158°; N6-C7-C8-O9 -179°; C7-C8-O10-H19 180° | 0.133